**Conformers of COC(=O)COCc1ccccc1 (computed, isolated molecules, atoms numbered as in the SMILES, hydrogens last, from a machine-learned potential, ±0.4 kJ/mol)**

conformer,shape,relative energy (kJ/mol)
1,C1-O2-C3-O4 0°; O2-C3-C5-O6 -176°; C3-C5-O6-C7 -73°; C5-O6-C7-C8 -64°; O6-C7-C8-C9 130°,0.00
2,C1-O2-C3-O4 -1°; O2-C3-C5-O6 180°; C3-C5-O6-C7 -76°; C5-O6-C7-C8 165°; O6-C7-C8-C9 -65°,2.43
3,C1-O2-C3-O4 -5°; O2-C3-C5-O6 -33°; C3-C5-O6-C7 -81°; C5-O6-C7-C8 72°; O6-C7-C8-C9 76°,3.95
4,C1-O2-C3-O4 1°; O2-C3-C5-O6 178°; C3-C5-O6-C7 74°; C5-O6-C7-C8 174°; O6-C7-C8-C9 -59°,4.24
5,C1-O2-C3-O4 0°; O2-C3-C5-O6 15°; C3-C5-O6-C7 73°; C5-O6-C7-C8 65°; O6-C7-C8-C9 -118°,4.60